Deprotonation enthalpies, computed (isolated molecules, 298.15 K, ±2 kJ/mol)

**CCc1csc(NC(C)=O)n1**

ion formed: atom | deprotonation enthalpy (kJ/mol)
CCc1csc([N-]C(C)=O)n1: N | 1422
[CH2-]C(=O)Nc1nc(CC)cs1: C | 1508

**CC(=O)NC1CC(CO)CCC1=O**

CC(=O)[N-]C1CC(CO)CCC1=O: N | 1464
CC(=O)N[C-]1CC(CO)CCC1=O: C | 1470
CC(=O)NC1CC(CO)C[CH-]C1=O: C | 1487
CC(=O)NC1CC(C[O-])CCC1=O: O | 1503
[CH2-]C(=O)NC1CC(CO)CCC1=O: C | 1532

**CCOP(=O)(O)OP(=O)(O)O**

CCOP(=O)([O-])OP(=O)(O)O: O | 1300
CCOP(=O)(O)OP(=O)([O-])O: O | 1301

**CCCNC(=O)C(N)C(C)=O**

CCCNC(=O)[C-](N)C(C)=O: C | 1441
CCC[N-]C(=O)C(N)C(C)=O: N | 1465
[CH2-]C(=O)C(N)C(=O)NCCC: C | 1485

**C#CC#CCC1CCC1**

[C-]#CC#CCC1CCC1: C | 1537

**CC(=O)NC1CN(CN)CCO1**

CC(=O)[N-]C1CN(CN)CCO1: N | 1479
[CH2-]C(=O)NC1CN(CN)CCO1: C | 1554
CC(=O)NC1CN(C[NH-])CCO1: N | 1602

**COc1cc(OC(C)=O)nc(-c2ccccc2)c1**

[CH2-]C(=O)Oc1cc(OC)cc(-c2ccccc2)n1: C | 1492